# Electron affinities of radicals, computed (isolated molecules, 298.15 K, ±2 kJ/mol)

radical,anion,electron affinity (kJ/mol)
N#C[C]1CCC(=O)C(C#N)C1,N#C[C-]1CCC(=O)C(C#N)C1,217
N#CC1C[CH]C(=O)C(C#N)C1,N#CC1C[CH-]C(=O)C(C#N)C1,262
N#C[C]1CC(C#N)CCC1=O,N#C[C-]1CC(C#N)CCC1=O,299